Geometry (calculated, isolated molecules, Å, at the energy minimum)

25
C8H15NS
C -0.30 -1.04 1.70
H 1.45 1.42 -1.89
H -0.69 0.30 -2.51
C -1.68 0.10 -0.04
H 2.02 -0.88 -1.48
H -0.80 -1.89 1.23
S 1.97 -2.10 0.55
H -1.70 -0.85 -0.58
H 1.69 -0.61 2.43
H 0.40 -1.51 -1.19
C 1.25 -1.01 -0.72
C -0.39 0.18 0.78
H 1.69 0.66 0.49
H -0.44 1.09 1.39
H 1.16 -2.25 2.75
H -1.97 2.05 -0.56
H -0.84 -0.84 2.63
C 1.13 -1.45 2.02
H 0.59 2.38 -0.70
C 0.85 0.33 -0.12
N -1.86 1.16 -1.03
C -0.71 1.22 -1.93
C 0.61 1.41 -1.19
H -2.54 0.10 0.63
H -0.86 2.04 -2.64
SMILES: C1C[C@@H]2CSCC[C@@H]2CN1

25
C8H15NS
C 0.43 -0.07 -0.68
H 2.09 1.22 -1.13
H 1.74 0.55 2.95
C -0.53 -0.36 0.48
H 0.77 1.99 -0.23
H 0.57 1.61 2.14
H -0.72 -2.50 0.49
C 0.24 -0.49 1.80
H -2.19 -1.64 0.95
C -1.35 -1.63 0.27
N 2.09 0.78 0.91
H -1.21 0.49 0.57
C -0.32 0.28 -1.99
H 0.85 -1.39 1.76
H -0.46 -0.58 2.63
S -1.94 -1.88 -1.44
H 0.22 -0.16 -2.83
H -0.30 1.36 -2.13
C 1.17 0.69 2.03
C 1.37 1.07 -0.32
H 1.03 -0.97 -0.83
C -1.77 -0.18 -2.02
H -2.16 -0.17 -3.04
H -2.41 0.47 -1.42
H 2.78 1.50 1.08
SMILES: C1C[C@@H]2CSCC[C@H]2CN1

20
C9H9ClS
H -2.22 1.08 -2.88
H 0.25 0.95 1.39
Cl -3.39 2.93 -1.08
C -2.04 1.86 -0.89
S 1.94 -1.57 -1.74
C 0.13 0.14 -0.61
H -1.65 2.47 1.12
C -0.27 0.97 0.45
H 1.39 -2.03 2.74
C 1.86 -0.99 0.91
H -0.04 -1.44 1.88
H -0.28 -0.45 -2.62
H 2.01 -0.03 1.41
C -1.67 1.04 -1.96
C 1.30 -0.77 -0.47
C -1.35 1.83 0.31
C -0.59 0.19 -1.81
C 0.95 -1.88 1.76
H 0.84 -2.85 1.28
H 2.84 -1.45 0.80
SMILES: CCC(=S)c1ccc(Cl)cc1